Computed reaction energies (isolated molecules, 298.15 K, ±2 to 4 kJ/mol):

reaction	type	ΔH (kJ/mol)
O=C1OC([N+](=O)[O-])CC1S + ClCl = O=C1OC([N+](=O)[O-])CC1(S)Cl + Cl	chlorination of a saturated carbon	-99
O=C1OC([N+](=O)[O-])CC1S + 3 [H][H] = NC1CC(S)C(=O)O1 + 2 O	reduction of the nitro group with hydrogen	-472
O=C1OC([N+](=O)[O-])CC1S + ClCl = O=C1OC(Cl)([N+](=O)[O-])CC1S + Cl	chlorination of a saturated carbon	-99
C#CN1CCC(NCc2cc(S)cnc2C)C1 + ClCl = C#CN1CCC(NC(Cl)c2cc(S)cnc2C)C1 + Cl	chlorination of a saturated carbon	-128
C#CN1CCC(NCc2cc(S)cnc2C)C1 + ClCl = C#CN1CCC(NCc2cc(S)cnc2CCl)C1 + Cl	chlorination of a saturated carbon	-104
C#CN1CCC(NCc2cc(S)cnc2C)C1 + O[N+](=O)[O-] = C#CN1CCC(NCc2cc(S)c([N+](=O)[O-])nc2C)C1 + O	nitration of the aromatic ring with nitric acid	-105
C#CN1CCC(NCc2cc(S)cnc2C)C1 + ClCl = C#CN1CCC(NCc2cc(S)c(Cl)nc2C)C1 + Cl	chlorination of the aromatic ring	-122
C#CN1CCC(NCc2cc(S)cnc2C)C1 + O[N+](=O)[O-] = C#CN1CCC(NCc2c(C)ncc(S)c2[N+](=O)[O-])C1 + O	nitration of the aromatic ring with nitric acid	-103
C#CN1CCC(NCc2cc(S)cnc2C)C1 + C = C#CN1CCC(NC)C1 + Cc1cc(S)cnc1C	exchange of groups with methane	24
C#CN1CCC(NCc2cc(S)cnc2C)C1 + [H][H] = C=CN1CCC(NCc2cc(S)cnc2C)C1	hydrogenation of the C#C bond to C=C	-189
C#CN1CCC(NCc2cc(S)cnc2C)C1 + ClCl = C#CN1CCC(NCc2c(C)ncc(S)c2Cl)C1 + Cl	chlorination of the aromatic ring	-111
C=CCCC(=S)OC + Br = COC(=S)CCCCBr	addition of hydrogen bromide to the C=C bond	-71
C=CCCC(=S)OC + O = COC(=S)CCC(C)O	addition of water to the C=C bond	-50
C=CCCC(=S)OC + Cl = COC(=S)CCCCCl	addition of hydrogen chloride to the C=C bond	-64
C=CCCC(=S)OC + BrBr = COC(=S)CCC(Br)CBr	addition of bromine to the C=C bond	-121
C=CCCC(=S)OC + [H][H] = CCCCC(=S)OC	hydrogenation of the C=C bond	-125
C=CCCC(=S)OC + O = COC(=S)CCCCO	addition of water to the C=C bond	-35
C=CCCC(=S)OC + C=CC=C = COC(=S)CCC1CC=CCC1	Diels-Alder reaction with 1,3-butadiene	-166
C=CCCC(=S)OC + C = C=CC + CCC(=S)OC	exchange of groups with methane	11
C=C(C)CO[SiH3] + ClCl = C=C(CCl)CO[SiH3] + Cl	chlorination of a saturated carbon	-114
C=C(C)CO[SiH3] + Cl = CC(C)(Cl)CO[SiH3]	addition of hydrogen chloride to the C=C bond	-78
C=C(C)CO[SiH3] + ClCl = C=C(C)C(Cl)O[SiH3] + Cl	chlorination of a saturated carbon	-138
C=C(C)CO[SiH3] + Br = CC(CBr)CO[SiH3]	addition of hydrogen bromide to the C=C bond	-70
C=C(C)CO[SiH3] + Cl = CC(CCl)CO[SiH3]	addition of hydrogen chloride to the C=C bond	-60
C=C(C)CO[SiH3] + O = CC(C)(O)CO[SiH3]	addition of water to the C=C bond	-64
C=C(C)CO[SiH3] + C = C=C(C)C + CO[SiH3]	exchange of groups with methane	20
C=C(C)CO[SiH3] + O = CC(CO)CO[SiH3]	addition of water to the C=C bond	-36